# Calculated deprotonation enthalpies (isolated molecules, 298.15 K, machine-learned potential, ±0.5 kcal/mol)

## C#CC(C)CC(C)C

ion formed: atom, deprotonation enthalpy (kcal/mol)
[C-]#CC(C)CC(C)C: C, 378.4

## C#CCOc1cccc(C(=O)OC)c1

[C-]#CCOc1cccc(C(=O)OC)c1: C, 367.1

## OCN1CCC(S)CC1

OCN1CCC([S-])CC1: S, 349.7
[O-]CN1CCC(S)CC1: O, 366.4

## CCCC(=O)CC(O)CC

CC[CH-]C(=O)CC(O)CC: C, 354.2
CCCC(=O)[CH-]C(O)CC: C, 356.5
CCCC(=O)CC([O-])CC: O, 364.1

## NCc1c[nH]c2cc(-c3ccccc3)ccc12

NCc1c[n-]c2cc(-c3ccccc3)ccc12: N, 343.2
[NH-]Cc1c[nH]c2cc(-c3ccccc3)ccc12: N, 391.4

## C#Cc1cc(CC)[nH]n1

C#Cc1cc(CC)[n-]n1: N, 345.6
[C-]#Cc1cc(CC)[nH]n1: C, 375.6